Reaction energies, computed (gas phase, 298.15 K, ±0.6 to 1.3 kcal/mol):

| reaction | type | reaction enthalpy (kcal/mol) | Gibbs energy of reaction (kcal/mol) |
| --- | --- | --- | --- |
| CC(C)c1nc(C=COC(F)(F)F)nnc1S + BrBr (bromine) → CC(C)c1nc(C(Br)C(Br)OC(F)(F)F)nnc1S | addition of bromine to the C=C bond | -21.3 | -9.0 |
| CC(C)c1nc(C=COC(F)(F)F)nnc1S + Br (hydrogen bromide) → CC(C)c1nc(CC(Br)OC(F)(F)F)nnc1S | addition of hydrogen bromide to the C=C bond | -13.3 | -1.8 |
| CC(C)c1nc(C=COC(F)(F)F)nnc1S + O (water) → CC(C)c1nc(CC(O)OC(F)(F)F)nnc1S | addition of water to the C=C bond | -16.5 | -4.1 |
| CC(C)c1nc(C=COC(F)(F)F)nnc1S + ClCl (chlorine) → CC(CCl)c1nc(C=COC(F)(F)F)nnc1S + Cl (hydrogen chloride) | chlorination of a saturated carbon | -27.9 | -27.1 |
| CC(C)c1nc(C=COC(F)(F)F)nnc1S + O (water) → CC(C)c1nc(C(O)COC(F)(F)F)nnc1S | addition of water to the C=C bond | -9.2 | 2.9 |
| CC(C)c1nc(C=COC(F)(F)F)nnc1S + Cl (hydrogen chloride) → CC(C)c1nc(C(Cl)COC(F)(F)F)nnc1S | addition of hydrogen chloride to the C=C bond | -9.2 | 1.8 |
| CC(C)c1nc(C=COC(F)(F)F)nnc1S + Cl (hydrogen chloride) → CC(C)c1nc(CC(Cl)OC(F)(F)F)nnc1S | addition of hydrogen chloride to the C=C bond | -12.0 | -0.7 |
| CC(C)c1nc(C=COC(F)(F)F)nnc1S + [H][H] (hydrogen) → CC(C)c1nc(CCOC(F)(F)F)nnc1S | hydrogenation of the C=C bond | -28.0 | -18.8 |
| CC(C)c1nc(S(C)(=O)=O)cc(C(N)=O)c1NOC(F)(F)F + ClCl (chlorine) → CC(C)c1nc(S(C)(=O)=O)c(Cl)c(C(N)=O)c1NOC(F)(F)F + Cl (hydrogen chloride) | chlorination of the aromatic ring | -20.5 | -19.8 |
| CC(C)c1nc(S(C)(=O)=O)cc(C(N)=O)c1NOC(F)(F)F + ClCl (chlorine) → CC(C)(Cl)c1nc(S(C)(=O)=O)cc(C(N)=O)c1NOC(F)(F)F + Cl (hydrogen chloride) | chlorination of a saturated carbon | -25.6 | -24.3 |
| CC(C)c1nc(S(C)(=O)=O)cc(C(N)=O)c1NOC(F)(F)F + C (methane) → CCC (propane) + Cc1nc(S(C)(=O)=O)cc(C(N)=O)c1NOC(F)(F)F | exchange of groups with methane | 3.5 | 1.5 |
| CC(C)c1nc(S(C)(=O)=O)cc(C(N)=O)c1NOC(F)(F)F + ClCl (chlorine) → CC(C)c1nc(S(=O)(=O)CCl)cc(C(N)=O)c1NOC(F)(F)F + Cl (hydrogen chloride) | chlorination of a saturated carbon | -23.4 | -22.3 |
| CC(C)c1nc(S(C)(=O)=O)cc(C(N)=O)c1NOC(F)(F)F + C (methane) → Cc1cc(S(C)(=O)=O)nc(C(C)C)c1NOC(F)(F)F + NC=O (formamide) | exchange of groups with methane | 7.7 | 4.6 |
| CC(C)c1nc(S(C)(=O)=O)cc(C(N)=O)c1NOC(F)(F)F + O[N+](=O)[O-] (nitric acid) → CC(C)c1nc(S(C)(=O)=O)c([N+](=O)[O-])c(C(N)=O)c1NOC(F)(F)F + O (water) | nitration of the aromatic ring with nitric acid | -15.7 | -13.7 |
| CC(C)c1nc(S(C)(=O)=O)cc(C(N)=O)c1NOC(F)(F)F + O (water) → CC(C)c1nc(S(C)(=O)=O)cc(C(=O)O)c1NOC(F)(F)F + N (ammonia) | hydrolysis of the C(=O)-N bond | 2.7 | 2.9 |
| CC(C)c1ncc(CCC(C=O)c2cccc3c2CCC3)s1 + NO (hydroxylamine) → CC(C)c1ncc(CCC(C=NO)c2cccc3c2CCC3)s1 + O (water) | oxime formation | -13.1 | -11.4 |
| CC(C)c1ncc(CCC(C=O)c2cccc3c2CCC3)s1 + O (water) → CC(C)c1ncc(CCC(c2cccc3c2CCC3)C(O)O)s1 | hydration of the carbonyl group | -5.7 | 5.7 |
| CC(C)c1ncc(CCC(C=O)c2cccc3c2CCC3)s1 + CN (methylamine) → CN=CC(CCc1cnc(C(C)C)s1)c1cccc2c1CCC2 + O (water) | imine formation with methylamine | -2.9 | -1.4 |
| CC(C)c1ncc(CCC(C=O)c2cccc3c2CCC3)s1 + ClCl (chlorine) → CC(C)c1nc(Cl)c(CCC(C=O)c2cccc3c2CCC3)s1 + Cl (hydrogen chloride) | chlorination of the aromatic ring | -30.3 | -29.3 |
| CC(C)c1ncc(CCC(C=O)c2cccc3c2CCC3)s1 + CO (methanol) → COC(O)C(CCc1cnc(C(C)C)s1)c1cccc2c1CCC2 | addition of methanol to the carbonyl group | -10.9 | 2.1 |
| CC(C)c1ncc(CCC(C=O)c2cccc3c2CCC3)s1 + OO (hydrogen peroxide) → CC(C)c1ncc(CCC(C(=O)O)c2cccc3c2CCC3)s1 + O (water) | oxidation of the C(=O)-H group with hydrogen peroxide | -85.6 | -84.2 |
| CC(C)c1ncc(CCC(C=O)c2cccc3c2CCC3)s1 + C#N (hydrogen cyanide) → CC(C)c1ncc(CCC(c2cccc3c2CCC3)C(O)C#N)s1 | addition of hydrogen cyanide to the carbonyl group | -11.9 | -0.3 |
| CC(C)c1ncc(CCC(C=O)c2cccc3c2CCC3)s1 + O[N+](=O)[O-] (nitric acid) → CC(C)c1ncc(CCC(C=O)c2c([N+](=O)[O-])ccc3c2CCC3)s1 + O (water) | nitration of the aromatic ring with nitric acid | -27.6 | -25.7 |
| CC(C)c1ncc(F)s1 + C (methane) → CCC (propane) + Cc1ncc(F)s1 | exchange of groups with methane | 4.3 | 1.9 |
| CC(C)c1ncc(F)s1 + O[N+](=O)[O-] (nitric acid) → CC(C)c1nc([N+](=O)[O-])c(F)s1 + O (water) | nitration of the aromatic ring with nitric acid | -23.1 | -21.8 |
| CC(C)c1ncc(F)s1 + ClCl (chlorine) → CC(CCl)c1ncc(F)s1 + Cl (hydrogen chloride) | chlorination of a saturated carbon | -28.3 | -27.7 |
| CC(C)c1ncc(F)s1 + ClCl (chlorine) → CC(C)c1nc(Cl)c(F)s1 + Cl (hydrogen chloride) | chlorination of the aromatic ring | -26.5 | -26.0 |
| CC(C)c1ncc(F)s1 + C (methane) → CC (ethane) + CCc1ncc(F)s1 | exchange of groups with methane | 4.4 | 3.2 |
| CC(C)c1ncc(F)s1 + ClCl (chlorine) → CC(C)(Cl)c1ncc(F)s1 + Cl (hydrogen chloride) | chlorination of a saturated carbon | -31.2 | -30.1 |
| CC(C)c1nccc(C(=O)Nc2nccc3c(C#N)cccc23)n1 + O (water) → CC(C)c1nccc(C(=O)Nc2nccc3c(C(N)=O)cccc23)n1 | addition of water to the C≡N bond | -15.9 | -4.4 |
| CC(C)c1nccc(C(=O)Nc2nccc3c(C#N)cccc23)n1 + ClCl (chlorine) → CC(C)c1nccc(C(=O)Nc2nc(Cl)cc3c(C#N)cccc23)n1 + Cl (hydrogen chloride) | chlorination of the aromatic ring | -29.4 | -28.8 |
| CC(C)c1nccc(C(=O)Nc2nccc3c(C#N)cccc23)n1 + O (water) → CC(C)c1nccc(C(=O)O)n1 + N#Cc1cccc2c(N)nccc12 | hydrolysis of the C(=O)-N bond | 1.1 | -1.6 |
| CC(C)c1nccc(C(=O)Nc2nccc3c(C#N)cccc23)n1 + O[N+](=O)[O-] (nitric acid) → CC(C)c1nccc(C(=O)Nc2nccc3c(C#N)c([N+](=O)[O-])ccc23)n1 + O (water) | nitration of the aromatic ring with nitric acid | -22.7 | -21.0 |
| CC(C)c1nccc(C(=O)Nc2nccc3c(C#N)cccc23)n1 + ClCl (chlorine) → CC(C)(Cl)c1nccc(C(=O)Nc2nccc3c(C#N)cccc23)n1 + Cl (hydrogen chloride) | chlorination of a saturated carbon | -29.7 | -28.4 |
| CC(C)c1nccc(C(=O)Nc2nccc3c(C#N)cccc23)n1 + ClCl (chlorine) → CC(C)c1nccc(C(=O)Nc2nccc3c(C#N)cc(Cl)cc23)n1 + Cl (hydrogen chloride) | chlorination of the aromatic ring | -27.8 | -27.2 |
| CC(C)c1nccc(C(=O)Nc2nccc3c(C#N)cccc23)n1 + C (methane) → CC (ethane) + CCc1nccc(C(=O)Nc2nccc3c(C#N)cccc23)n1 | exchange of groups with methane | 4.2 | 2.9 |
| CC(C)c1nccc(C(=O)Nc2nccc3c(C#N)cccc23)n1 + ClCl (chlorine) → CC(CCl)c1nccc(C(=O)Nc2nccc3c(C#N)cccc23)n1 + Cl (hydrogen chloride) | chlorination of a saturated carbon | -28.6 | -27.7 |
| CC(C)c1nccc(C(O)F)c1S(=O)(=O)CN + O[N+](=O)[O-] (nitric acid) → CC(C)c1nc([N+](=O)[O-])cc(C(O)F)c1S(=O)(=O)CN + O (water) | nitration of the aromatic ring with nitric acid | -24.8 | -23.5 |
| CC(C)c1nccc(C(O)F)c1S(=O)(=O)CN → CC(C)c1nccc(C(=O)F)c1S(=O)(=O)CN + [H][H] (hydrogen) | loss of hydrogen from the alcohol | 11.3 | 1.9 |
| CC(C)c1nccc(C(O)F)c1S(=O)(=O)CN + ClCl (chlorine) → CC(C)c1nc(Cl)cc(C(O)F)c1S(=O)(=O)CN + Cl (hydrogen chloride) | chlorination of the aromatic ring | -28.8 | -28.3 |
| CC(C)c1nccc(C(O)F)c1S(=O)(=O)CN + O[N+](=O)[O-] (nitric acid) → CC(C)c1ncc([N+](=O)[O-])c(C(O)F)c1S(=O)(=O)CN + O (water) | nitration of the aromatic ring with nitric acid | -16.9 | -15.8 |
| CC(C)c1nccc(C(O)F)c1S(=O)(=O)CN + ClCl (chlorine) → CC(C)c1ncc(Cl)c(C(O)F)c1S(=O)(=O)CN + Cl (hydrogen chloride) | chlorination of the aromatic ring | -25.5 | -24.8 |
| CC(C)c1nccc(C(O)F)c1S(=O)(=O)CN + ClCl (chlorine) → CC(CCl)c1nccc(C(O)F)c1S(=O)(=O)CN + Cl (hydrogen chloride) | chlorination of a saturated carbon | -26.8 | -26.2 |
| CC(C)c1nccc(C(O)F)c1S(=O)(=O)CN + C (methane) → Cc1ccnc(C(C)C)c1S(=O)(=O)CN + OCF | exchange of groups with methane | 6.0 | 3.1 |
| CC(C)c1nccc(C(O)F)c1S(=O)(=O)CN + C (methane) → CCC (propane) + Cc1nccc(C(O)F)c1S(=O)(=O)CN | exchange of groups with methane | 3.5 | 1.2 |
| CC(C)c1ncn(C(=O)C(O)C(Br)c2ccc3scnc3c2)n1 → CC(C)c1ncn(C(=O)C(O)=Cc2ccc3scnc3c2)n1 + Br (hydrogen bromide) | loss of hydrogen bromide | 7.9 | -4.2 |
| CC(C)c1ncn(C(=O)C(O)C(Br)c2ccc3scnc3c2)n1 + ClCl (chlorine) → CC(C)c1ncn(C(=O)C(O)C(Br)c2ccc3scnc3c2Cl)n1 + Cl (hydrogen chloride) | chlorination of the aromatic ring | -26.3 | -26.4 |
| CC(C)c1ncn(C(=O)C(O)C(Br)c2ccc3scnc3c2)n1 + C#N (hydrogen cyanide) → CC(C)c1ncn(C(O)(C#N)C(O)C(Br)c2ccc3scnc3c2)n1 | addition of hydrogen cyanide to the carbonyl group | -1.8 | 9.2 |
| CC(C)c1ncn(C(=O)C(O)C(Br)c2ccc3scnc3c2)n1 + CN (methylamine) → CN=C(C(O)C(Br)c1ccc2scnc2c1)n1cnc(C(C)C)n1 + O (water) | imine formation with methylamine | 3.5 | 4.4 |
| CC(C)c1ncn(C(=O)C(O)C(Br)c2ccc3scnc3c2)n1 + ClCl (chlorine) → CC(C)c1ncn(C(=O)C(O)(Cl)C(Br)c2ccc3scnc3c2)n1 + Cl (hydrogen chloride) | chlorination of a saturated carbon | -28.3 | -28.1 |
| CC(C)c1ncn(C(=O)C(O)C(Br)c2ccc3scnc3c2)n1 + ClCl (chlorine) → CC(C)c1ncn(C(=O)C(O)C(Br)c2cc(Cl)c3scnc3c2)n1 + Cl (hydrogen chloride) | chlorination of the aromatic ring | -28.9 | -28.2 |
| CC(C)c1ncn(C(=O)C(O)C(Br)c2ccc3scnc3c2)n1 + N (ammonia) → CC(C)c1ncn(C(=O)C(O)C(N)c2ccc3scnc3c2)n1 + Br (hydrogen bromide) | exchange of bromine for amino | 4.1 | 4.1 |
| CC(C)c1ncn(C(=O)C(O)C(Br)c2ccc3scnc3c2)n1 + NO (hydroxylamine) → CC(C)c1ncn(C(=NO)C(O)C(Br)c2ccc3scnc3c2)n1 + O (water) | oxime formation | -3.9 | -2.8 |
| CC(C)c1ncn[nH]1 + O[N+](=O)[O-] (nitric acid) → CC(C)c1nc([N+](=O)[O-])n[nH]1 + O (water) | nitration of the aromatic ring with nitric acid | -22.7 | -21.4 |
| CC(C)c1ncn[nH]1 + C (methane) → CCC (propane) + Cc1ncn[nH]1 | exchange of groups with methane | 4.2 | 1.9 |
| CC(C)c1ncn[nH]1 + ClCl (chlorine) → CC(C)(Cl)c1ncn[nH]1 + Cl (hydrogen chloride) | chlorination of a saturated carbon | -32.0 | -30.9 |
| CC(C)c1ncn[nH]1 + ClCl (chlorine) → CC(C)c1nc(Cl)n[nH]1 + Cl (hydrogen chloride) | chlorination of the aromatic ring | -27.2 | -26.6 |
| CC(C)c1ncn[nH]1 + ClCl (chlorine) → CC(CCl)c1ncn[nH]1 + Cl (hydrogen chloride) | chlorination of a saturated carbon | -28.6 | -27.8 |
| CC(C)c1ncnnc1C(F)F + ClCl (chlorine) → CC(C)c1nc(Cl)nnc1C(F)F + Cl (hydrogen chloride) | chlorination of the aromatic ring | -28.6 | -28.0 |
| CC(C)c1ncnnc1C(F)F + C (methane) → CC (ethane) + CCc1ncnnc1C(F)F | exchange of groups with methane | 4.0 | 2.9 |
| CC(C)c1ncnnc1C(F)F + O[N+](=O)[O-] (nitric acid) → CC(C)c1nc([N+](=O)[O-])nnc1C(F)F + O (water) | nitration of the aromatic ring with nitric acid | -21.1 | -19.8 |
| CC(C)c1ncnnc1C(F)F + ClCl (chlorine) → CC(C)(Cl)c1ncnnc1C(F)F + Cl (hydrogen chloride) | chlorination of a saturated carbon | -23.8 | -22.6 |
| CC(C)c1ncnnc1C(F)F + C (methane) → Cc1nncnc1C(C)C + FCF | exchange of groups with methane | 2.9 | 1.0 |
| CC(C)c1ncnnc1C(F)F + ClCl (chlorine) → CC(CCl)c1ncnnc1C(F)F + Cl (hydrogen chloride) | chlorination of a saturated carbon | -28.2 | -27.4 |
| CC(C)c1ncno1 + ClCl (chlorine) → CC(C)(Cl)c1ncno1 + Cl (hydrogen chloride) | chlorination of a saturated carbon | -28.6 | -27.6 |
| CC(C)c1ncno1 + O[N+](=O)[O-] (nitric acid) → CC(C)c1nc([N+](=O)[O-])no1 + O (water) | nitration of the aromatic ring with nitric acid | -18.5 | -17.3 |
| CC(C)c1ncno1 + ClCl (chlorine) → CC(C)c1nc(Cl)no1 + Cl (hydrogen chloride) | chlorination of the aromatic ring | -25.9 | -25.4 |
| CC(C)c1ncno1 + C (methane) → CCC (propane) + Cc1ncno1 | exchange of groups with methane | 3.6 | 1.4 |
| CC(C)c1ncno1 + ClCl (chlorine) → CC(CCl)c1ncno1 + Cl (hydrogen chloride) | chlorination of a saturated carbon | -27.6 | -27.1 |
| CC(C)c1ncns1 + ClCl (chlorine) → CC(C)(Cl)c1ncns1 + Cl (hydrogen chloride) | chlorination of a saturated carbon | -31.1 | -30.1 |
| CC(C)c1ncns1 + ClCl (chlorine) → CC(CCl)c1ncns1 + Cl (hydrogen chloride) | chlorination of a saturated carbon | -28.0 | -27.5 |
| CC(C)c1ncns1 + C (methane) → CC (ethane) + CCc1ncns1 | exchange of groups with methane | 4.4 | 3.2 |
| CC(C)c1ncns1 + O[N+](=O)[O-] (nitric acid) → CC(C)c1nc([N+](=O)[O-])ns1 + O (water) | nitration of the aromatic ring with nitric acid | -21.8 | -20.5 |
| CC(C)c1ncns1 + ClCl (chlorine) → CC(C)c1nc(Cl)ns1 + Cl (hydrogen chloride) | chlorination of the aromatic ring | -27.7 | -27.1 |
| CC(C)c1ncon1 + O[N+](=O)[O-] (nitric acid) → CC(C)c1noc([N+](=O)[O-])n1 + O (water) | nitration of the aromatic ring with nitric acid | -16.0 | -14.8 |
| CC(C)c1ncon1 + ClCl (chlorine) → CC(C)c1noc(Cl)n1 + Cl (hydrogen chloride) | chlorination of the aromatic ring | -25.5 | -25.0 |
| CC(C)c1ncon1 + C (methane) → CC (ethane) + CCc1ncon1 | exchange of groups with methane | 4.2 | 3.2 |
| CC(C)c1ncon1 + ClCl (chlorine) → CC(C)(Cl)c1ncon1 + Cl (hydrogen chloride) | chlorination of a saturated carbon | -29.0 | -28.0 |
| CC(C)c1ncon1 + ClCl (chlorine) → CC(CCl)c1ncon1 + Cl (hydrogen chloride) | chlorination of a saturated carbon | -27.8 | -27.3 |